Bond lengths and angles of CN(C)N(OC(F)(F)F)C(=O)O (computed, gas phase, atoms numbered as in the SMILES, hydrogens last):

| bond | length (Å) |
| --- | --- |
| C1-N2 | 1.458 |
| N2-C3 | 1.465 |
| N2-N4 | 1.391 |
| N4-O5 | 1.436 |
| O5-C6 | 1.364 |
| C6-F7 | 1.333 |
| C6-F8 | 1.319 |
| C6-F9 | 1.319 |
| N4-C10 | 1.442 |
| C10=O11 | 1.188 |
| C10-O12 | 1.332 |

| angle | value (degrees) |
| --- | --- |
| C1-N2-C3 | 112.5 |
| C1-N2-N4 | 111.4 |
| C3-N2-N4 | 113.4 |
| N2-N4-O5 | 112.0 |
| N2-N4-C10 | 113.2 |
| O5-N4-C10 | 108.5 |
| N4-O5-C6 | 109.8 |
| O5-C6-F7 | 112.1 |
| O5-C6-F8 | 113.0 |
| O5-C6-F9 | 106.1 |
| F7-C6-F8 | 107.5 |
| F7-C6-F9 | 108.5 |
| F8-C6-F9 | 109.6 |
| N4-C10-O11 | 123.4 |